Reaction energies (calculated, isolated molecules, 298.15 K, ±0.02 eV):

| reaction | type | heat of reaction (eV) |
| --- | --- | --- |
| C1CC1C1CC1 + [H][H] → CC(C)C1CC1 | opening of the three-membered ring with hydrogen | -1.669 |
| C1CC1C1CC1 + [H][H] → CCCC1CC1 | opening of the three-membered ring with hydrogen | -1.583 |
| O=C1CC(F)CN1F + ClCl → O=C1CC(F)C(Cl)N1F + Cl | chlorination of a saturated carbon | -1.279 |
| O=C1CC(F)CN1F + ClCl → O=C1CC(F)(Cl)CN1F + Cl | chlorination of a saturated carbon | -1.262 |